Computed vibrations (isolated molecules, harmonic)

COC(=O)[C@H]1C[C@@H]([Si](C)(C)CCl)CC[C@H]1OC(=O)C1CCCC1, C17H29ClO4Si:

Vibrational wavenumbers, cm⁻¹: 6, 14, 20, 28, 31, 41, 48, 61, 79, 87, 92, 103, 126, 141, 154, 155, 161, 168, 174, 190, 192, 201, 232, 237, 262, 267, 289, 324, 329, 357, 400, 410, 432, 480, 508, 529, 607, 622, 629, 664, 678, 697, 704, 721, 733, 756, 765, 773, 782, 787, 810, 823, 840, 860, 865, 884, 892, 899, 914, 932, 940, 967, 972, 987, 993, 998, 1029, 1044, 1070, 1079, 1095, 1105, 1116, 1122, 1130, 1173, 1185, 1186, 1198, 1202, 1213, 1217, 1235, 1245, 1257, 1267, 1287, 1291, 1293, 1298, 1303, 1308, 1314, 1334, 1338, 1343, 1347, 1347, 1372, 1377, 1382, 1389, 1404, 1411, 1445, 1460, 1463, 1469, 1472, 1478, 1484, 1488, 1493, 1496, 1496, 1503, 1504, 1508, 1528, 1787, 1793, 2990, 3017, 3026, 3029, 3032, 3037, 3045, 3047, 3055, 3057, 3063, 3068, 3068, 3073, 3074, 3089, 3094, 3096, 3105, 3108, 3110, 3110, 3111, 3117, 3118, 3124, 3129, 3144, 3180
Zero-point energy: 12.046 eV
Entropy at 298.15 K (vibrations below 60 cm^-1 counted as 60): 750.1 J/(mol K)
Rotational constants (GHz): 0.311, 0.125, 0.114

COC(=O)[C@H]1C[C@@H]([Si](C)(C)CCl)CC[C@@H]1OC(=O)C1CCCC1, C17H29ClO4Si:

Vibrational wavenumbers, cm⁻¹: 13, 14, 19, 26, 30, 32, 48, 64, 79, 80, 100, 104, 126, 132, 148, 153, 156, 160, 177, 188, 192, 208, 230, 241, 243, 263, 282, 321, 334, 352, 400, 424, 430, 462, 487, 500, 578, 612, 625, 666, 679, 704, 721, 735, 743, 755, 766, 768, 782, 788, 812, 830, 837, 859, 861, 873, 891, 907, 918, 944, 948, 972, 987, 990, 995, 1011, 1047, 1060, 1068, 1077, 1105, 1106, 1114, 1125, 1152, 1164, 1185, 1186, 1196, 1201, 1212, 1215, 1234, 1248, 1264, 1269, 1287, 1290, 1295, 1300, 1303, 1310, 1314, 1328, 1335, 1342, 1346, 1359, 1362, 1374, 1382, 1383, 1410, 1424, 1446, 1460, 1464, 1469, 1472, 1479, 1488, 1492, 1496, 1496, 1502, 1502, 1505, 1508, 1527, 1787, 1792, 2996, 3013, 3020, 3028, 3030, 3033, 3052, 3056, 3058, 3063, 3064, 3068, 3069, 3073, 3075, 3076, 3088, 3094, 3103, 3109, 3110, 3112, 3112, 3113, 3118, 3125, 3130, 3146, 3179
Zero-point energy: 12.048 eV
Entropy at 298.15 K (vibrations below 60 cm^-1 counted as 60): 753.2 J/(mol K)
Rotational constants (GHz): 0.362, 0.103, 0.091

CO[C@H](C)[C@H]1C[C@@H](O)C[C@](F)(N(CN)CCO)C1, C12H25FN2O3:

Vibrational wavenumbers, cm⁻¹: 40, 55, 58, 71, 82, 96, 109, 134, 144, 172, 186, 204, 225, 242, 249, 265, 270, 286, 295, 322, 333, 358, 362, 395, 431, 461, 472, 493, 501, 511, 530, 571, 582, 598, 636, 735, 820, 851, 858, 875, 884, 888, 895, 930, 936, 978, 987, 1040, 1048, 1063, 1070, 1090, 1104, 1108, 1114, 1135, 1148, 1155, 1168, 1176, 1180, 1186, 1192, 1215, 1240, 1246, 1259, 1284, 1287, 1298, 1320, 1331, 1355, 1362, 1373, 1377, 1388, 1389, 1398, 1404, 1413, 1415, 1427, 1436, 1447, 1458, 1480, 1481, 1488, 1495, 1496, 1502, 1503, 1511, 1518, 1531, 1545, 1645, 2962, 2988, 3000, 3000, 3016, 3026, 3037, 3040, 3043, 3050, 3059, 3072, 3085, 3094, 3107, 3110, 3123, 3128, 3134, 3138, 3148, 3489, 3580, 3773, 3819
Zero-point energy: 10.396 eV
Entropy at 298.15 K (vibrations below 60 cm^-1 counted as 60): 603.0 J/(mol K)
Rotational constants (GHz): 0.456, 0.352, 0.240

CN(C)N1CCCO1, C5H12N2O:

Vibrational wavenumbers, cm⁻¹: 83, 127, 214, 234, 265, 309, 337, 390, 479, 565, 581, 650, 709, 816, 902, 918, 958, 966, 1019, 1044, 1063, 1109, 1140, 1156, 1199, 1212, 1228, 1260, 1271, 1298, 1332, 1357, 1381, 1430, 1456, 1484, 1492, 1499, 1506, 1516, 1527, 1533, 2992, 3003, 3016, 3051, 3076, 3097, 3105, 3109, 3124, 3136, 3138, 3154
Zero-point energy: 4.836 eV
Entropy at 298.15 K (vibrations below 60 cm^-1 counted as 60): 367.7 J/(mol K)
Rotational constants (GHz): 3.964, 1.537, 1.493